## Computed enthalpies of homolysis of [SiH3]CCCl (gas phase, 298.15 K, ±0.4 kcal/mol)

bond: radicals formed | enthalpy of homolysis (kcal/mol)
C-H: [SiH3][CH]CCl + [H] | 98.3
C-H: [SiH3]C[CH]Cl + [H] | 96.0
Si-H: [SiH2]CCCl + [H] | 92.7
C-C: [CH2][SiH3] + [CH2]Cl | 85.7
C-Si: [SiH3] + [CH2]CCl | 85.4
C-Cl: [CH2]C[SiH3] + [Cl] | 82.5